Conformers of CC#C[C@@H]1CC[C@@H]([N+](=O)[O-])C1=O (computed, gas phase, atoms numbered as in the SMILES, hydrogens last, from a machine-learned potential, ±0.4 kJ/mol)

| conformer | shape | energy above the lowest (kJ/mol) |
| --- | --- | --- |
| 1 | C6-C7-N8-O9 -137° | 0.00 |
| 2 | C6-C7-N8-O9 54° | 0.19 |